Conformers (computed, gas phase, atoms numbered as in the SMILES, hydrogens last, ±0.4 kJ/mol)

**C=C[C@@H](C)OC/C=C/OC(F)(F)F**

conformer  shape                                                                                        relative energy (kJ/mol)
1          C1-C2-C3-C4 118°; C2-C3-O5-C6 65°; C3-O5-C6-C7 66°; O5-C6-C7-C8 -120°; C7-C8-O9-C10 -177°    0.00
2          C1-C2-C3-C4 120°; C2-C3-O5-C6 71°; C3-O5-C6-C7 -178°; O5-C6-C7-C8 1°; C7-C8-O9-C10 -180°     1.46
3          C1-C2-C3-C4 120°; C2-C3-O5-C6 69°; C3-O5-C6-C7 175°; O5-C6-C7-C8 119°; C7-C8-O9-C10 -176°    3.35
4          C1-C2-C3-C4 122°; C2-C3-O5-C6 74°; C3-O5-C6-C7 84°; O5-C6-C7-C8 9°; C7-C8-O9-C10 176°        3.62
5          C1-C2-C3-C4 120°; C2-C3-O5-C6 71°; C3-O5-C6-C7 -175°; O5-C6-C7-C8 -117°; C7-C8-O9-C10 -173°  3.92

**C=C[C@@H](C)OC/C=C\OC(F)(F)F**

conformer  shape                                                                                         relative energy (kJ/mol)
1          C1-C2-C3-C4 121°; C2-C3-O5-C6 68°; C3-O5-C6-C7 73°; O5-C6-C7-C8 -124°; C7-C8-O9-C10 158°      0.00
2          C1-C2-C3-C4 120°; C2-C3-O5-C6 69°; C3-O5-C6-C7 180°; O5-C6-C7-C8 139°; C7-C8-O9-C10 -166°     3.76
3          C1-C2-C3-C4 -123°; C2-C3-O5-C6 158°; C3-O5-C6-C7 -73°; O5-C6-C7-C8 119°; C7-C8-O9-C10 -174°   7.82
4          C1-C2-C3-C4 -123°; C2-C3-O5-C6 161°; C3-O5-C6-C7 -176°; O5-C6-C7-C8 -140°; C7-C8-O9-C10 167°  10.09
5          C1-C2-C3-C4 115°; C2-C3-O5-C6 98°; C3-O5-C6-C7 -69°; O5-C6-C7-C8 125°; C7-C8-O9-C10 178°      10.31